One bond to hydrogen stretched or pressed, calculated positions (bohr) and forces (hartree/bohr, ±0.00018). Atoms in the order of the SMILES, hydrogens last

| molecule | bond | relaxed length (bohr) | length (bohr) | force on H, away from its neighbour (hartree/bohr) | energy above the relaxed shape (hartree) |
| --- | --- | --- | --- | --- | --- |
| O=C(O)C[C@@H]1C=C[C@@H](c2ccc(F)cc2)C=C1 | C17–H30 | 2.049 | 2.663 | -0.0896 | 0.0373 |

O=C(O)C[C@@H]1C=C[C@@H](c2ccc(F)cc2)C=C1

{"atoms": ["O", "C", "O", "C", "C", "C", "C", "C", "C", "C", "C", "C", "F", "C", "C", "C", "C", "H", "H", "H", "H", "H", "H", "H", "H", "H", "H", "H", "H", "H"],
 "positions": [[8.326, 2.704, -0.495], [8.247, 0.636, -1.435], [10.318, -0.827, -1.702], [5.937, -0.634, -2.49], [3.47, 0.708, -1.784], [2.976, 0.515, 1.001], [0.956, -0.62, 1.99], [-1.141, -1.77, 0.459], [-3.671, -0.626, 1.184], [-4.077, 1.963, 0.886], [-6.374, 3.053, 1.536], [-8.262, 1.511, 2.486], [-10.489, 2.555, 3.119], [-7.934, -1.056, 2.805], [-5.615, -2.113, 2.144], [-0.681, -1.49, -2.33], [1.342, -0.359, -3.316], [11.716, 0.132, -1.028], [5.908, -2.594, -1.858], [6.169, -0.685, -4.543], [3.724, 2.705, -2.267], [4.38, 1.344, 2.236], [0.735, -0.693, 4.025], [-1.254, -3.79, 0.905], [-2.574, 3.133, 0.144], [-6.715, 5.054, 1.317], [-9.458, -2.19, 3.551], [-5.326, -4.123, 2.385], [-2.136, -2.228, -3.569], [1.563, -0.171, -5.963]],
 "forces": [[-0.0002, 0.0005, 0.0003], [0.0008, -0.0004, 0.0], [-0.0007, -0.0002, -0.0001], [0.0002, -0.0002, -0.0003], [0.0032, 0.0017, -0.0068], [-0.0022, -0.0013, -0.0001], [-0.0003, 0.0, 0.0005], [0.0011, 0.0006, 0.0015], [0.0004, 0.0003, -0.0005], [-0.0006, 0.0002, 0.0004], [0.0004, 0.0002, -0.0003], [0.0002, 0.0005, -0.0001], [-0.0002, 0.0, 0.0], [0.0002, -0.0008, 0.0001], [-0.0005, 0.0002, 0.0001], [-0.0001, 0.0002, -0.0093], [0.0047, 0.0048, -0.0747], [0.0001, 0.0003, 0.0001], [0.0001, -0.0003, 0.0], [-0.0004, 0.0003, 0.0003], [-0.0002, -0.0003, 0.0001], [0.0005, 0.0002, -0.0004], [0.0001, 0.0, -0.0002], [0.0002, 0.0002, -0.0004], [0.0, 0.0, -0.0001], [0.0001, -0.0004, 0.0001], [0.0001, 0.0, 0.0], [0.0, 0.0, 0.0], [0.0003, 0.0002, 0.0008], [-0.0071, -0.0064, 0.0891]]}